## Geometry and vibrations (calculated, isolated molecules, Å, at the energy minimum)

### FC(F)(F)[C@H]1CNC[C@H]1NC[C@@H]1CC[C@@H]2COCC[C@H]2C1, C15H25F3N2O

Frequencies (harmonic, cm-1): 13, 24, 43, 64, 89, 96, 108, 155, 166, 204, 219, 225, 266, 280, 291, 311, 342, 350, 363, 380, 400, 425, 433, 472, 491, 496, 525, 531, 571, 604, 606, 646, 686, 712, 758, 776, 798, 824, 842, 860, 885, 906, 912, 920, 938, 953, 960, 984, 992, 1008, 1018, 1024, 1030, 1058, 1060, 1084, 1101, 1114, 1122, 1133, 1135, 1149, 1151, 1171, 1181, 1183, 1197, 1204, 1216, 1219, 1237, 1258, 1276, 1285, 1298, 1300, 1308, 1311, 1319, 1331, 1332, 1337, 1347, 1348, 1367, 1373, 1380, 1386, 1386, 1392, 1397, 1406, 1409, 1421, 1424, 1428, 1474, 1480, 1488, 1493, 1495, 1498, 1504, 1504, 1510, 1514, 1515, 2912, 2956, 2958, 2971, 2977, 2999, 3015, 3018, 3020, 3026, 3047, 3053, 3058, 3067, 3070, 3074, 3079, 3083, 3090, 3091, 3106, 3120, 3134, 3514, 3562
Zero-point energy: 253.0 kcal/mol
Entropy at 298.15 K (vibrations below 60 cm^-1 counted as 60): 586.2 J/(mol K)
Rotational constants (GHz): 0.594, 0.145, 0.125

46
FC(F)(F)[C@H]1CNC[C@H]1NC[C@@H]1CC[C@@H]2COCC[C@H]2C1 C15H25F3N2O
H -2.95 -2.03 -3.94
N 1.97 3.46 2.55
C -2.15 0.12 -2.35
H -0.41 2.23 2.66
H 1.17 -0.29 -2.11
F 2.84 -0.05 4.65
H 0.69 1.33 4.46
N 0.04 0.47 1.57
H -2.98 -2.51 -2.24
H -1.42 -4.18 -1.54
F 1.20 -1.02 3.64
H 2.34 3.03 4.58
C 2.04 0.03 3.57
H 0.91 -2.70 -2.83
H -2.81 -0.10 -1.50
C 1.34 2.62 1.53
C -0.79 -3.92 -2.40
H -1.73 2.13 -1.68
C -0.46 -1.58 -1.60
C 0.52 -0.47 -1.25
H 0.79 3.23 0.82
C -2.32 -2.29 -3.09
H 3.33 2.15 3.43
H 1.28 4.12 2.90
C 0.46 1.64 2.31
F 2.82 -0.15 2.50
C 2.33 2.53 3.62
H -1.63 -0.03 0.45
H 0.84 -3.26 -1.16
H -0.37 -0.20 2.20
C -0.88 0.76 0.47
C -1.39 -1.15 -2.73
H 0.57 1.62 -0.82
H -0.77 -0.93 -3.61
H 2.11 2.06 1.00
C 1.31 1.35 3.57
H -0.32 -4.83 -2.76
H -0.62 1.51 -2.88
H -1.08 -1.80 -0.72
O -1.61 -3.46 -3.46
C 0.24 -2.88 -1.99
C -1.18 1.24 -1.98
C -0.19 0.84 -0.89
H 1.16 -0.77 -0.42
H -1.42 1.70 0.65
H -2.79 0.43 -3.17

### FC(F)(F)[C@H]1CNC[C@H]1NC[C@@H]1CC[C@@H]2COCC[C@@H]2C1, C15H25F3N2O

Frequencies (harmonic, cm-1): 8, 22, 39, 48, 84, 88, 114, 153, 161, 198, 212, 224, 269, 275, 296, 307, 313, 348, 360, 392, 408, 416, 456, 463, 487, 506, 533, 568, 586, 594, 660, 662, 688, 714, 776, 797, 810, 830, 836, 864, 876, 886, 921, 927, 932, 973, 988, 997, 1000, 1004, 1020, 1036, 1039, 1060, 1064, 1082, 1100, 1108, 1122, 1128, 1131, 1145, 1160, 1164, 1176, 1183, 1197, 1208, 1218, 1227, 1248, 1255, 1264, 1277, 1286, 1290, 1298, 1311, 1323, 1324, 1338, 1345, 1348, 1359, 1363, 1371, 1374, 1382, 1385, 1394, 1405, 1412, 1416, 1425, 1425, 1430, 1446, 1480, 1483, 1496, 1498, 1501, 1510, 1513, 1517, 1522, 1530, 2932, 2960, 2969, 2972, 2972, 2987, 2993, 2995, 3002, 3016, 3024, 3035, 3040, 3054, 3074, 3084, 3090, 3090, 3096, 3102, 3105, 3115, 3117, 3525, 3552
Zero-point energy: 253.2 kcal/mol
Entropy at 298.15 K (vibrations below 60 cm^-1 counted as 60): 587.4 J/(mol K)
Rotational constants (GHz): 0.640, 0.138, 0.128

46
FC(F)(F)[C@H]1CNC[C@H]1NC[C@@H]1CC[C@@H]2COCC[C@@H]2C1 C15H25F3N2O
H -1.89 -3.95 -1.60
H -0.28 -0.41 0.34
H 2.41 0.63 -0.52
H 0.56 0.05 3.17
C 0.06 -1.01 -3.17
H -1.00 0.86 -3.09
C 1.95 -1.20 -1.50
C -0.08 -2.77 -1.37
C -1.31 2.36 3.96
H 0.31 1.83 -1.19
C 0.16 2.13 3.54
C 0.86 -1.96 -2.26
C -0.46 0.20 -2.40
H -1.60 -0.45 2.30
F 2.05 3.23 2.65
H 1.73 1.35 1.47
H -0.62 -2.51 -4.56
H -1.40 2.68 4.99
H 2.72 -0.91 -2.22
H -1.70 -1.11 -4.43
C 1.50 0.09 -0.79
H 1.35 1.35 -2.52
H -1.76 1.20 1.62
C -1.16 -3.43 -2.21
H 0.76 1.91 4.42
F 0.13 3.86 1.89
H -0.71 -4.15 -2.91
C -1.38 0.61 2.47
H 0.49 -3.54 -0.84
C -1.05 -1.78 -3.86
O -1.89 -2.46 -2.94
H -2.91 1.08 3.77
C 0.76 -0.15 0.53
H 2.43 -1.87 -0.78
C 0.76 3.39 2.97
N 0.77 1.07 1.33
H 0.74 -0.64 -3.95
C 0.12 0.89 2.61
C 0.68 0.97 -1.74
H 1.37 -2.68 -2.91
H -1.75 3.13 3.32
H -1.19 -0.12 -1.65
H 1.21 -1.00 1.06
F 0.72 4.37 3.89
N -1.90 1.04 3.76
H -0.56 -2.15 -0.62